Isomers (computed, gas phase, 298.15 K, ±0.3 kcal/mol)

**C8H12O2**

isomer	relative enthalpy (kcal/mol)
C=CCCO/C=C\C(C)=O	2.7
C=CCCO/C=C/C(C)=O	0.0

**C15H19FN4O**

isomer	relative enthalpy (kcal/mol)
N#C[C@@H]1C[C@@H](F)C[C@@H]2[C@@H](CNc3ccnnc3)CO[C@@H]2C1	0.9
N#C[C@@H]1C[C@@H](F)C[C@H]2[C@@H](CNc3ccnnc3)CO[C@@H]2C1	2.0
N#C[C@@H]1C[C@@H](F)C[C@@H]2[C@@H](CNc3ccnnc3)CO[C@H]2C1	0.0
N#C[C@@H]1C[C@@H](F)C[C@H]2[C@H](CNc3ccnnc3)CO[C@H]2C1	0.8